## Conformers (computed, gas phase, atoms numbered as in the SMILES, hydrogens last, ±0.4 kJ/mol)

### CCO[C@@H](OC(=O)CCl)[C@@H]1C[C@@H](/C=N/c2ncsn2)COC[C@@H]1F

conformer: shape | relative energy (kJ/mol)
- 1: C1-C2-O3-C4 173°; C2-O3-C4-O5 75°; O3-C4-O5-C6 -108°; C4-O5-C6-O7 5°; O5-C6-C8-Cl9 71° | 0.00
- 2: C1-C2-O3-C4 69°; C2-O3-C4-O5 71°; O3-C4-O5-C6 -109°; C4-O5-C6-O7 -2°; O5-C6-C8-Cl9 -73° | 1.38
- 3: C1-C2-O3-C4 177°; C2-O3-C4-O5 72°; O3-C4-O5-C6 -113°; C4-O5-C6-O7 9°; O5-C6-C8-Cl9 -50° | 4.46
- 4: C1-C2-O3-C4 176°; C2-O3-C4-O5 73°; O3-C4-O5-C6 -158°; C4-O5-C6-O7 6°; O5-C6-C8-Cl9 70° | 9.47
- 5: C1-C2-O3-C4 -82°; C2-O3-C4-O5 90°; O3-C4-O5-C6 -119°; C4-O5-C6-O7 4°; O5-C6-C8-Cl9 56° | 13.03

### CCO[C@@H](OC(=O)CCl)[C@@H]1C[C@H](/C=N/c2ncsn2)COC[C@H]1F

- 1: C1-C2-O3-C4 175°; C2-O3-C4-O5 69°; O3-C4-O5-C6 -164°; C4-O5-C6-O7 3°; O5-C6-C8-Cl9 -50° | 0.00
- 2: C1-C2-O3-C4 -102°; C2-O3-C4-O5 68°; O3-C4-O5-C6 -165°; C4-O5-C6-O7 3°; O5-C6-C8-Cl9 -59° | 0.29
- 3: C1-C2-O3-C4 172°; C2-O3-C4-O5 72°; O3-C4-O5-C6 -101°; C4-O5-C6-O7 -6°; O5-C6-C8-Cl9 -72° | 1.31
- 4: C1-C2-O3-C4 170°; C2-O3-C4-O5 75°; O3-C4-O5-C6 -100°; C4-O5-C6-O7 0°; O5-C6-C8-Cl9 -178° | 2.00
- 5: C1-C2-O3-C4 170°; C2-O3-C4-O5 73°; O3-C4-O5-C6 -99°; C4-O5-C6-O7 -3°; O5-C6-C8-Cl9 -70° | 4.61

### CCO[C@@H](OC(=O)CCl)[C@@H]1C[C@H](/C=N\c2ncsn2)COC[C@@H]1F

- 1: C1-C2-O3-C4 -77°; C2-O3-C4-O5 83°; O3-C4-O5-C6 59°; C4-O5-C6-O7 -3°; O5-C6-C8-Cl9 170° | 0.00
- 2: C1-C2-O3-C4 178°; C2-O3-C4-O5 69°; O3-C4-O5-C6 -137°; C4-O5-C6-O7 -5°; O5-C6-C8-Cl9 -73° | 2.36
- 3: C1-C2-O3-C4 -100°; C2-O3-C4-O5 81°; O3-C4-O5-C6 -106°; C4-O5-C6-O7 12°; O5-C6-C8-Cl9 -170° | 2.82
- 4: C1-C2-O3-C4 -68°; C2-O3-C4-O5 89°; O3-C4-O5-C6 -138°; C4-O5-C6-O7 4°; O5-C6-C8-Cl9 -173° | 7.34
- 5: C1-C2-O3-C4 83°; C2-O3-C4-O5 79°; O3-C4-O5-C6 -154°; C4-O5-C6-O7 -2°; O5-C6-C8-Cl9 179° | 8.07

### CCO[C@@H](OC(=O)CCl)[C@H]1C[C@@H](/C=N\c2ncsn2)COC[C@@H]1F

- 1: C1-C2-O3-C4 178°; C2-O3-C4-O5 74°; O3-C4-O5-C6 -162°; C4-O5-C6-O7 8°; O5-C6-C8-Cl9 74° | 0.00
- 2: C1-C2-O3-C4 82°; C2-O3-C4-O5 74°; O3-C4-O5-C6 -161°; C4-O5-C6-O7 -5°; O5-C6-C8-Cl9 -63° | 4.45
- 3: C1-C2-O3-C4 177°; C2-O3-C4-O5 74°; O3-C4-O5-C6 -160°; C4-O5-C6-O7 12°; O5-C6-C8-Cl9 80° | 4.73
- 4: C1-C2-O3-C4 172°; C2-O3-C4-O5 73°; O3-C4-O5-C6 -109°; C4-O5-C6-O7 6°; O5-C6-C8-Cl9 63° | 15.25
- 5: C1-C2-O3-C4 69°; C2-O3-C4-O5 73°; O3-C4-O5-C6 -106°; C4-O5-C6-O7 0°; O5-C6-C8-Cl9 -180° | 22.68